Computed tautomeric equilibria (gas phase, 298.15 K, machine-learned potential, ±0.7 kcal/mol)

| tautomer A | tautomer B | ΔH (A to B) (kcal/mol) | ΔG (A to B) (kcal/mol) |
| --- | --- | --- | --- |
| CC(=O)Nc1cc(C=O)cc(-c2ccccc2)c1 | CC(O)=Nc1cc(C=O)cc(-c2ccccc2)c1 | 9.6 | 10.2 |
| CC(=O)Nc1cc(C=O)cc(-c2ccccc2)c1 | C=C(O)Nc1cc(C=O)cc(-c2ccccc2)c1 | 23.9 | 24.5 |
| CC(=O)Nc1cc(CO)cc(C2CC2)c1 | C=C(O)Nc1cc(CO)cc(C2CC2)c1 | 25.0 | 25.4 |
| CC(=O)Nc1cc(CO)cc(C2CC2)c1 | CC(O)=Nc1cc(CO)cc(C2CC2)c1 | 10.2 | 10.8 |
| CC(=O)Nc1cc(Cl)cc(C=O)c1 | C=C(O)Nc1cc(Cl)cc(C=O)c1 | 24.4 | 24.9 |
| CC(=O)Nc1cc(Cl)cc(C=O)c1 | CC(O)=Nc1cc(Cl)cc(C=O)c1 | 10.9 | 11.5 |
| CC(=O)Nc1cc(N(C)C)cc([N+](=O)[O-])c1 | CC(O)=Nc1cc(N(C)C)cc([N+](=O)[O-])c1 | 10.4 | 10.9 |
| CC(=O)Nc1cc(N(C)C)cc([N+](=O)[O-])c1 | C=C(O)Nc1cc(N(C)C)cc([N+](=O)[O-])c1 | 24.7 | 25.2 |
| CC(=O)Nc1cc(N)cc(-c2ccccc2)c1 | CC(O)=Nc1cc(N)cc(-c2ccccc2)c1 | 10.7 | 11.2 |
| CC(=O)Nc1cc(N)cc(-c2ccccc2)c1 | C=C(O)Nc1cc(N)cc(-c2ccccc2)c1 | 24.5 | 25.1 |
| CC(=O)Nc1cc(N)cc(C(F)(F)F)c1 | CC(O)=Nc1cc(N)cc(C(F)(F)F)c1 | 11.1 | 11.5 |
| CC(=O)Nc1cc(N)cc(C(F)(F)F)c1 | C=C(O)Nc1cc(N)cc(C(F)(F)F)c1 | 24.5 | 25.0 |
| CC(=O)Nc1cc(N)cc(C(N)=O)c1 | C=C(O)Nc1cc(N)cc(C(=N)O)c1 | 36.4 | 37.2 |
| CC(=O)Nc1cc(N)cc(C(N)=O)c1 | C=C(O)Nc1cc(N)cc(C(N)=O)c1 | 24.9 | 25.4 |
| CC(=O)Nc1cc(N)cc(C(N)=O)c1 | CC(=O)Nc1cc(N)cc(C(=N)O)c1 | 11.6 | 11.8 |
| CC(=O)Nc1cc(N)cc(C(N)=O)c1 | CC(O)=Nc1cc(N)cc(C(N)=O)c1 | 10.5 | 10.9 |
| CC(=O)Nc1cc(N)cc(N(C)C)c1 | CC(O)=Nc1cc(N)cc(N(C)C)c1 | 10.3 | 10.9 |
| CC(=O)Nc1cc(N)cc(N(C)C)c1 | C=C(O)Nc1cc(N)cc(N(C)C)c1 | 24.4 | 25.0 |